## Reaction enthalpies from bond strengths (calculated, isolated molecules, 298.15 K, bond dissociation enthalpies in kcal/mol, ±0.5 kcal/mol)

Oc1ncn[nH]1 + ClCl → Cl + Oc1nc(Cl)n[nH]1; broken H-C in Oc1ncn[nH]1 118.7, Cl-Cl in ClCl 57.8; formed H-Cl in Cl 103.0, C-Cl in Oc1nc(Cl)n[nH]1 100.2; ΔH 176.5 - 203.2 = -26.7 kcal/mol